## Enthalpies of homolysis (computed, gas phase, 298.15 K, some bonds left out, ±1.8 kJ/mol)

### CC(Br)CCF

bond: radicals formed | enthalpy of homolysis (kJ/mol)
- C-F: [CH2]CC(C)Br + fluorine atom, [F] | 474.4
- C-H: [CH2]C(Br)CCF + hydrogen atom, [H] | 420.5
- C-H: CC(Br)C[CH]F + hydrogen atom, [H] | 418.7
- C-H: CC(Br)[CH]CF + hydrogen atom, [H] | 410.1
- C-H: C[C](Br)CCF + hydrogen atom, [H] | 407.8
- C-C: [CH2]C(C)Br + [CH2]F | 377.5
- C-C: methyl radical, [CH3] + FCC[CH]Br | 377.5
- C-C: C[CH]Br + [CH2]CF | 377.5
- C-Br: C[CH]CCF + bromine atom, [Br] | 299.9

### CC(Br)CCO

- O-H: CC(Br)CC[O] + hydrogen atom, [H] | 439.9
- C-H: [CH2]C(Br)CCO + hydrogen atom, [H] | 417.5
- C-H: CC(Br)[CH]CO + hydrogen atom, [H] | 408.4
- C-H: C[C](Br)CCO + hydrogen atom, [H] | 407.6
- C-H: CC(Br)C[CH]O + hydrogen atom, [H] | 398.3
- C-O: [CH2]CC(C)Br + hydroxyl radical, [OH] | 397.5
- C-C: methyl radical, [CH3] + OCC[CH]Br | 378.2
- C-C: C[CH]Br + [CH2]CO | 376.8
- C-C: [CH2]C(C)Br + [CH2]O | 357.0
- C-Br: C[CH]CCO + bromine atom, [Br] | 301.4

### CC(Br)CCl

- C-H: [CH2]C(Br)CCl + hydrogen atom, [H] | 419.7
- C-H: C[C](Br)CCl + hydrogen atom, [H] | 404.2
- C-H: CC(Br)[CH]Cl + hydrogen atom, [H] | 403.0
- C-C: methyl radical, [CH3] + ClC[CH]Br | 376.4
- C-C: C[CH]Br + [CH2]Cl | 367.1
- C-Cl: [CH2]C(C)Br + chlorine atom, [Cl] | 344.5
- C-Br: C[CH]CCl + bromine atom, [Br] | 290.2

### CC(Br)CF

- C-F: [CH2]C(C)Br + fluorine atom, [F] | 461.1
- C-H: [CH2]C(Br)CF + hydrogen atom, [H] | 420.0
- C-H: C[C](Br)CF + hydrogen atom, [H] | 410.7
- C-H: CC(Br)[CH]F + hydrogen atom, [H] | 409.0
- C-C: methyl radical, [CH3] + FC[CH]Br | 380.6
- C-C: C[CH]Br + [CH2]F | 379.8
- C-Br: C[CH]CF + bromine atom, [Br] | 297.0

### CC(Br)N(C)C

- C-H: C[C](Br)N(C)C + hydrogen atom, [H] | 406.5
- C-H: [CH2]N(C)C(C)Br + hydrogen atom, [H] | 393.4
- C-C: methyl radical, [CH3] + CN(C)[CH]Br | 373.4
- C-N: C[CH]Br + C[N]C | 356.6
- C-N: C[N]C(C)Br + methyl radical, [CH3] | 348.9
- C-Br: C[CH]N(C)C + bromine atom, [Br] | 295.9

### CC(Br)OC(F)(F)F

- C-F: CC(Br)O[C](F)F + fluorine atom, [F] | 529.9
- C-H: [CH2]C(Br)OC(F)(F)F + hydrogen atom, [H] | 425.1
- C-O: CC([O])Br + F[C](F)F | 420.7
- C-H: C[C](Br)OC(F)(F)F + hydrogen atom, [H] | 412.6
- C-O: C[CH]Br + [O]C(F)(F)F | 401.6
- C-C: methyl radical, [CH3] + FC(F)(F)O[CH]Br | 389.6
- C-Br: C[CH]OC(F)(F)F + bromine atom, [Br] | 282.5